Conformers of COC/C=C/C(=O)CC1CC1 (calculated, isolated molecules, atoms numbered as in the SMILES, hydrogens last, ±0.4 kJ/mol):

conformer: shape, relative energy (kJ/mol)
1: C1-O2-C3-C4 180°; O2-C3-C4-C5 0°; C4-C5-C6-O7 0°; C5-C6-C8-C9 174°; C6-C8-C9-C10 -159°, 0.0
2: C1-O2-C3-C4 179°; O2-C3-C4-C5 -1°; C4-C5-C6-O7 179°; C5-C6-C8-C9 -177°; C6-C8-C9-C10 88°, 2.5
3: C1-O2-C3-C4 -180°; O2-C3-C4-C5 0°; C4-C5-C6-O7 -177°; C5-C6-C8-C9 77°; C6-C8-C9-C10 76°, 2.7
4: C1-O2-C3-C4 82°; O2-C3-C4-C5 8°; C4-C5-C6-O7 3°; C5-C6-C8-C9 173°; C6-C8-C9-C10 -158°, 3.5
5: C1-O2-C3-C4 178°; O2-C3-C4-C5 131°; C4-C5-C6-O7 -179°; C5-C6-C8-C9 174°; C6-C8-C9-C10 -158°, 3.8